# Calculated electron affinities of radicals (gas phase, 298.15 K, ±2 kJ/mol)

radical: anion, electron affinity (kJ/mol)
CC(=O)C(=O)[CH]P(C)C: CC(=O)C(=O)[CH-]P(C)C, 233.1
[CH2]C(=O)C(=O)CP(C)C: [CH2-]C(=O)C(=O)CP(C)C, 239.5
O=[N+]([O-])C1=N[N]C(Br)=C1: O=[N+]([O-])c1cc(Br)[n-]n1, 414.5